Calculated conformers (isolated molecules, atoms numbered as in the SMILES, hydrogens last, machine-learned potential, ±0.1 kcal/mol):

**O=C1C[C@@H](CO)CCN1Cc1ccccc1**

conformer: shape | relative energy (kcal/mol)
- 1: C3-C4-C5-O6 175°; C4-C5-O6-H22 178°; C8-N9-C10-C11 71°; N9-C10-C11-C12 72° | 0.00
- 2: C3-C4-C5-O6 -176°; C4-C5-O6-H22 179°; C8-N9-C10-C11 77°; N9-C10-C11-C12 62° | 0.06
- 3: C3-C4-C5-O6 -178°; C4-C5-O6-H22 70°; C8-N9-C10-C11 -68°; N9-C10-C11-C12 -66° | 0.27
- 4: C3-C4-C5-O6 63°; C4-C5-O6-H22 -175°; C8-N9-C10-C11 -70°; N9-C10-C11-C12 -72° | 0.37
- 5: C3-C4-C5-O6 176°; C4-C5-O6-H22 69°; C8-N9-C10-C11 68°; N9-C10-C11-C12 -117° | 0.62

**O=C1C[C@@H](CO)CCN1[N+](=O)[O-]**

- 1: C3-C4-C5-O6 62°; C4-C5-O6-H18 -177°; C8-N9-N10-O11 164° | 0.00
- 2: C3-C4-C5-O6 -177°; C4-C5-O6-H18 178°; C8-N9-N10-O11 164° | 0.06
- 3: C3-C4-C5-O6 176°; C4-C5-O6-H18 177°; C8-N9-N10-O11 -163° | 0.43
- 4: C3-C4-C5-O6 -178°; C4-C5-O6-H18 75°; C8-N9-N10-O11 163° | 0.48
- 5: C3-C4-C5-O6 175°; C4-C5-O6-H18 73°; C8-N9-N10-O11 -163° | 1.18

**O=C1C[C@@H](CO)CCN1c1ccccc1**

- 1: C3-C4-C5-O6 -176°; C4-C5-O6-H21 179°; C8-N9-C10-C11 144° | 0.00
- 2: C3-C4-C5-O6 -178°; C4-C5-O6-H21 71°; C8-N9-C10-C11 144° | 0.33
- 3: C3-C4-C5-O6 63°; C4-C5-O6-H21 -175°; C8-N9-C10-C11 -33° | 0.37
- 4: C3-C4-C5-O6 62°; C4-C5-O6-H21 -70°; C8-N9-C10-C11 133° | 0.38
- 5: C3-C4-C5-O6 64°; C4-C5-O6-H21 -180°; C8-N9-C10-C11 -143° | 1.27

**O=C1C[C@@H](Cc2ccccc2)CCN1**

- 1: C3-C4-C5-C6 -174°; C4-C5-C6-C7 -105° | 0.00
- 2: C3-C4-C5-C6 64°; C4-C5-C6-C7 89° | 0.75
- 3: C3-C4-C5-C6 -176°; C4-C5-C6-C7 71° | 3.36

**O=C1C[C@@H](Cc2ccccc2)CCN1F**

- 1: C3-C4-C5-C6 -175°; C4-C5-C6-C7 -106° | 0.00
- 2: C3-C4-C5-C6 -61°; C4-C5-C6-C7 -77° | 0.38
- 3: C3-C4-C5-C6 180°; C4-C5-C6-C7 67° | 0.57
- 4: C3-C4-C5-C6 72°; C4-C5-C6-C7 101° | 2.47
- 5: C3-C4-C5-C6 -64°; C4-C5-C6-C7 104° | 4.00

**O=C1C[C@@H](Cc2ccccc2)CCN1O**

- 1: C3-C4-C5-C6 -174°; C4-C5-C6-C7 74°; C13-N14-O15-H30 -161°; hydrogen bond O15-H···O1 1.90 Å | 0.00
- 2: C3-C4-C5-C6 -60°; C4-C5-C6-C7 104°; C13-N14-O15-H30 -160°; hydrogen bond O15-H···O1 1.90 Å | 0.33
- 3: C3-C4-C5-C6 63°; C4-C5-C6-C7 89°; C13-N14-O15-H30 -159°; hydrogen bond O15-H···O1 1.90 Å | 0.69